Bond strengths, calculated (isolated molecules, 298.15 K, ±2 kJ/mol)

**NCC[N+](=O)[O-]**

bond: radicals formed, bond dissociation enthalpy (kJ/mol)
C-N: [CH2]CN + O=[N+][O-], 262
C-C: [CH2]N + [CH2][N+](=O)[O-], 351
C-N: amino radical ([NH2]) + [CH2]C[N+](=O)[O-], 365
C-H: N[CH]C[N+](=O)[O-] + hydrogen atom ([H]), 375
C-H: NC[CH][N+](=O)[O-] + hydrogen atom ([H]), 406
N-H: [NH]CC[N+](=O)[O-] + hydrogen atom ([H]), 423

**CC(=O)Oc1cc(C(C)C)[nH]n1**

C-O: acetyl radical (C[C]=O) + CC(C)c1cc([O])n[nH]1, 310
C-C: C[CH]c1cc(OC(C)=O)n[nH]1 + methyl radical ([CH3]), 320
C-H: C[C](C)c1cc(OC(C)=O)n[nH]1 + hydrogen atom ([H]), 358
C-C: methyl radical ([CH3]) + CC(C)c1cc(O[C]=O)n[nH]1, 392
C-H: [CH2]C(=O)Oc1cc(C(C)C)[nH]n1 + hydrogen atom ([H]), 411
N-H: CC(=O)OC1=N[N]C(C(C)C)=C1 + hydrogen atom ([H]), 418
C-H: [CH2]C(C)c1cc(OC(C)=O)n[nH]1 + hydrogen atom ([H]), 425
C-O: CC([O])=O + CC(C)c1c[c]n[nH]1, 435
C-C: CC(=O)Oc1c[c][nH]n1 + isopropyl radical (C[CH]C), 456
C-H: CC(=O)Oc1[c]c(C(C)C)[nH]n1 + hydrogen atom ([H]), 506

**CSc1nccc(C(F)(F)F)n1**

C-S: methyl radical ([CH3]) + FC(F)(F)c1ccnc([S])n1, 327
C-S: C[S] + FC(F)(F)c1ccn[c]n1, 368
C-H: [CH2]Sc1nccc(C(F)(F)F)n1 + hydrogen atom ([H]), 399
C-C: CSc1n[c]ccn1 + F[C](F)F, 429
C-H: CSc1n[c]cc(C(F)(F)F)n1 + hydrogen atom ([H]), 448
C-H: CSc1nc[c]c(C(F)(F)F)n1 + hydrogen atom ([H]), 488
C-F: CSc1nccc([C](F)F)n1 + fluorine atom ([F]), 494

**COC(C)=NCCO**

C-O: methyl radical ([CH3]) + CC([O])=NCCO, 305
C-C: [CH2]N=C(C)OC + [CH2]O, 327
C-N: COC(C)=[N] + [CH2]CO, 346
C-H: COC(C)=N[CH]CO + hydrogen atom ([H]), 372
C-H: COC(C)=NC[CH]O + hydrogen atom ([H]), 397
C-H: [CH2]C(=NCCO)OC + hydrogen atom ([H]), 401
C-C: CO[C]=NCCO + methyl radical ([CH3]), 402
C-O: methoxy radical (C[O]) + C[C]=NCCO, 406
C-O: [CH2]CN=C(C)OC + hydroxyl radical ([OH]), 407
C-H: [CH2]OC(C)=NCCO + hydrogen atom ([H]), 415
O-H: COC(C)=NCC[O] + hydrogen atom ([H]), 446

**C=CC(CCO)CC(C=C)C1CC1**

C-C: [CH2]C(C=C)CCO + C=C[CH]C1CC1, 300
C-C: C=C[CH]CC(C=C)C1CC1 + [CH2]CO, 307
C-C: C=C[CH]CCO + [CH2]C(C=C)C1CC1, 310
C-C: C=C[CH]CC(C=C)CCO + [CH]1CC1, 345
C-H: C=C[C](CC(C=C)CCO)C1CC1 + hydrogen atom ([H]), 345
C-H: C=C[C](CCO)CC(C=C)C1CC1 + hydrogen atom ([H]), 348
C-C: [CH2]C(C=C)CC(C=C)C1CC1 + [CH2]O, 359
C-O: [CH2]CC(C=C)CC(C=C)C1CC1 + hydroxyl radical ([OH]), 390
C-H: C=CC(C[CH]O)CC(C=C)C1CC1 + hydrogen atom ([H]), 392
C-C: C=CC(C[CH]C1CC1)CCO + vinyl radical ([CH]=C), 404
C-C: vinyl radical ([CH]=C) + C=CC(C[CH]CCO)C1CC1, 408
C-H: C=CC([CH]CO)CC(C=C)C1CC1 + hydrogen atom ([H]), 409
C-H: C=CC([CH]C(C=C)C1CC1)CCO + hydrogen atom ([H]), 417
O-H: C=CC(CC[O])CC(C=C)C1CC1 + hydrogen atom ([H]), 437
C-H: C=CC(CCO)CC(C=C)[C]1CC1 + hydrogen atom ([H]), 443
C-H: C=[C]C(CC(C=C)CCO)C1CC1 + hydrogen atom ([H]), 448
C-H: C=[C]C(CCO)CC(C=C)C1CC1 + hydrogen atom ([H]), 450
C-H: C=CC(CCO)CC(C=C)C1[CH]C1 + hydrogen atom ([H]), 454
C-H: [CH]=CC(CC(C=C)CCO)C1CC1 + hydrogen atom ([H]), 464
C-H: [CH]=CC(CCO)CC(C=C)C1CC1 + hydrogen atom ([H]), 466

**CC(C)(C)CC(O)(O)c1ccc(Cl)cc1**

C-C: [CH2]C(C)(C)C + O[C](O)c1ccc(Cl)cc1, 319
C-C: methyl radical ([CH3]) + C[C](C)CC(O)(O)c1ccc(Cl)cc1, 349
C-O: CC(C)(C)C[C](O)c1ccc(Cl)cc1 + hydroxyl radical ([OH]), 356
C-C: tert-butyl radical (C[C](C)C) + [CH2]C(O)(O)c1ccc(Cl)cc1, 356
C-Cl: CC(C)(C)CC(O)(O)c1cc[c]cc1 + chlorine atom ([Cl]), 407
C-H: CC(C)(C)[CH]C(O)(O)c1ccc(Cl)cc1 + hydrogen atom ([H]), 414
C-C: CC(C)(C)C[C](O)O + Clc1cc[c]cc1, 415
C-H: [CH2]C(C)(C)CC(O)(O)c1ccc(Cl)cc1 + hydrogen atom ([H]), 421
O-H: CC(C)(C)CC([O])(O)c1ccc(Cl)cc1 + hydrogen atom ([H]), 445
C-H: CC(C)(C)CC(O)(O)c1[c]cc(Cl)cc1 + hydrogen atom ([H]), 474
C-H: CC(C)(C)CC(O)(O)c1c[c]c(Cl)cc1 + hydrogen atom ([H]), 479

**CC(CN(C)C)OC(=O)CS(C)(=O)=O**

C-S: [CH2]C(=O)OC(C)CN(C)C + C[S](=O)=O, 283
C-S: CC(CN(C)C)OC(=O)C[S](=O)=O + methyl radical ([CH3]), 307
C-N: C[N]CC(C)OC(=O)CS(C)(=O)=O + methyl radical ([CH3]), 328
C-N: [CH2]C(C)OC(=O)CS(C)(=O)=O + C[N]C, 341
C-C: C[CH]OC(=O)CS(C)(=O)=O + [CH2]N(C)C, 344
C-C: methyl radical ([CH3]) + CN(C)C[CH]OC(=O)CS(C)(=O)=O, 380
C-H: CC([CH]N(C)C)OC(=O)CS(C)(=O)=O + hydrogen atom ([H]), 380
C-H: [CH2]N(C)CC(C)OC(=O)CS(C)(=O)=O + hydrogen atom ([H]), 394
C-C: CC(CN(C)C)O[C]=O + [CH2]S(C)(=O)=O, 396
C-O: C[CH]CN(C)C + CS(=O)(=O)CC([O])=O, 397
C-H: C[C](CN(C)C)OC(=O)CS(C)(=O)=O + hydrogen atom ([H]), 416
C-O: CC([O])CN(C)C + CS(=O)(=O)C[C]=O, 424
C-H: CC(CN(C)C)OC(=O)[CH]S(C)(=O)=O + hydrogen atom ([H]), 425
C-H: [CH2]C(CN(C)C)OC(=O)CS(C)(=O)=O + hydrogen atom ([H]), 431
C-H: [CH2]S(=O)(=O)CC(=O)OC(C)CN(C)C + hydrogen atom ([H]), 435

**CC(=O)Oc1ccc(N)nc1**

C-O: acetyl radical (C[C]=O) + Nc1ccc([O])cn1, 296
C-C: methyl radical ([CH3]) + Nc1ccc(O[C]=O)cn1, 394
N-H: CC(=O)Oc1ccc([NH])nc1 + hydrogen atom ([H]), 394
C-H: [CH2]C(=O)Oc1ccc(N)nc1 + hydrogen atom ([H]), 412
C-O: CC([O])=O + Nc1cc[c]cn1, 419
C-N: CC(=O)Oc1cc[c]nc1 + amino radical ([NH2]), 439
C-H: CC(=O)Oc1[c]nc(N)cc1 + hydrogen atom ([H]), 454
C-H: CC(=O)Oc1c[c]c(N)nc1 + hydrogen atom ([H]), 472
C-H: CC(=O)Oc1[c]cc(N)nc1 + hydrogen atom ([H]), 475